Computed bond dissociation enthalpy by substituent (isolated molecules, 298.15 K, ±0.5 kcal/mol)

substituent	molecule	product	bond dissociation enthalpy (kcal/mol)
carbamoyl	NC(=O)c1cccc(NC(=O)C[N+](=O)[O-])c1	NC(=O)c1[c]c(NC(=O)C[N+](=O)[O-])ccc1 + [H]	110.7
fluoro	O=C(C[N+](=O)[O-])Nc1cccc(F)c1	O=C(C[N+](=O)[O-])Nc1[c]c(F)ccc1 + [H]	116.4
acetyl	CC(=O)c1cccc(NC(=O)C[N+](=O)[O-])c1	CC(=O)c1[c]c(NC(=O)C[N+](=O)[O-])ccc1 + [H]	112.3
formyl	O=Cc1cccc(NC(=O)C[N+](=O)[O-])c1	O=Cc1[c]c(NC(=O)C[N+](=O)[O-])ccc1 + [H]	114.1
hydroxymethyl	O=C(C[N+](=O)[O-])Nc1cccc(CO)c1	O=C(C[N+](=O)[O-])Nc1[c]c(CO)ccc1 + [H]	113.4
bromo	O=C(C[N+](=O)[O-])Nc1cccc(Br)c1	O=C(C[N+](=O)[O-])Nc1[c]c(Br)ccc1 + [H]	114.9
methoxycarbonyl	COC(=O)c1cccc(NC(=O)C[N+](=O)[O-])c1	COC(=O)c1[c]c(NC(=O)C[N+](=O)[O-])ccc1 + [H]	114.7
mercapto	O=C(C[N+](=O)[O-])Nc1cccc(S)c1	O=C(C[N+](=O)[O-])Nc1[c]c(S)ccc1 + [H]	113.3
vinyl	C=Cc1cccc(NC(=O)C[N+](=O)[O-])c1	C=Cc1[c]c(NC(=O)C[N+](=O)[O-])ccc1 + [H]	112.7
H	O=C(C[N+](=O)[O-])Nc1ccccc1	O=C(C[N+](=O)[O-])Nc1[c]cccc1 + [H]	113.6
trifluoromethyl	O=C(C[N+](=O)[O-])Nc1cccc(C(F)(F)F)c1	O=C(C[N+](=O)[O-])Nc1[c]c(C(F)(F)F)ccc1 + [H]	115.1
acetamido	CC(=O)Nc1cccc(NC(=O)C[N+](=O)[O-])c1	CC(=O)Nc1[c]c(NC(=O)C[N+](=O)[O-])ccc1 + [H]	113.6
methyl	Cc1cccc(NC(=O)C[N+](=O)[O-])c1	Cc1[c]c(NC(=O)C[N+](=O)[O-])ccc1 + [H]	113.3
ethyl	CCc1cccc(NC(=O)C[N+](=O)[O-])c1	CCc1[c]c(NC(=O)C[N+](=O)[O-])ccc1 + [H]	113.3
nitro	O=C(C[N+](=O)[O-])Nc1cccc([N+](=O)[O-])c1	O=C(C[N+](=O)[O-])Nc1[c]c([N+](=O)[O-])ccc1 + [H]	116.5
isopropyl	CC(C)c1cccc(NC(=O)C[N+](=O)[O-])c1	CC(C)c1[c]c(NC(=O)C[N+](=O)[O-])ccc1 + [H]	112.6
carboxy	O=C(C[N+](=O)[O-])Nc1cccc(C(=O)O)c1	O=C(C[N+](=O)[O-])Nc1[c]c(C(=O)O)ccc1 + [H]	114.8
dimethylamino	CN(C)c1cccc(NC(=O)C[N+](=O)[O-])c1	CN(C)c1[c]c(NC(=O)C[N+](=O)[O-])ccc1 + [H]	111.6
tert-butyl	CC(C)(C)c1cccc(NC(=O)C[N+](=O)[O-])c1	CC(C)(C)c1[c]c(NC(=O)C[N+](=O)[O-])ccc1 + [H]	111.9
methylsulfonyl	CS(=O)(=O)c1cccc(NC(=O)C[N+](=O)[O-])c1	CS(=O)(=O)c1[c]c(NC(=O)C[N+](=O)[O-])ccc1 + [H]	115.4
amino	Nc1cccc(NC(=O)C[N+](=O)[O-])c1	Nc1[c]c(NC(=O)C[N+](=O)[O-])ccc1 + [H]	114.0
chloro	O=C(C[N+](=O)[O-])Nc1cccc(Cl)c1	O=C(C[N+](=O)[O-])Nc1[c]c(Cl)ccc1 + [H]	115.1
cyano	N#Cc1cccc(NC(=O)C[N+](=O)[O-])c1	N#Cc1[c]c(NC(=O)C[N+](=O)[O-])ccc1 + [H]	115.4
hydroxy	O=C(C[N+](=O)[O-])Nc1cccc(O)c1	O=C(C[N+](=O)[O-])Nc1[c]c(O)ccc1 + [H]	113.9
ethynyl	C#Cc1cccc(NC(=O)C[N+](=O)[O-])c1	C#Cc1[c]c(NC(=O)C[N+](=O)[O-])ccc1 + [H]	114.9
methoxy	COc1cccc(NC(=O)C[N+](=O)[O-])c1	COc1[c]c(NC(=O)C[N+](=O)[O-])ccc1 + [H]	113.0
acetoxy	CC(=O)Oc1cccc(NC(=O)C[N+](=O)[O-])c1	CC(=O)Oc1[c]c(NC(=O)C[N+](=O)[O-])ccc1 + [H]	114.0
cyclopropyl	O=C(C[N+](=O)[O-])Nc1cccc(C2CC2)c1	O=C(C[N+](=O)[O-])Nc1[c]c(C2CC2)ccc1 + [H]	113.1
methylthio	CSc1cccc(NC(=O)C[N+](=O)[O-])c1	CSc1[c]c(NC(=O)C[N+](=O)[O-])ccc1 + [H]	112.3
aminomethyl	NCc1cccc(NC(=O)C[N+](=O)[O-])c1	NCc1[c]c(NC(=O)C[N+](=O)[O-])ccc1 + [H]	113.1

substituent	molecule	product	bond dissociation enthalpy (kcal/mol)
cyclopropyl	Fc1ccc(C2CC2)o1	Fc1[c]cc(C2CC2)o1 + [H]	121.5
carboxy	O=C(O)c1ccc(F)o1	O=C(O)c1c[c]c(F)o1 + [H]	122.2
benzyl	Fc1ccc(Cc2ccccc2)o1	Fc1[c]cc(Cc2ccccc2)o1 + [H]	121.7
acetamido	CC(=O)Nc1ccc(F)o1	CC(=O)Nc1c[c]c(F)o1 + [H]	121.8
aminomethyl	NCc1ccc(F)o1	NCc1c[c]c(F)o1 + [H]	121.7
methoxycarbonyl	COC(=O)c1ccc(F)o1	COC(=O)c1c[c]c(F)o1 + [H]	122.3
tert-butyl	CC(C)(C)c1ccc(F)o1	CC(C)(C)c1c[c]c(F)o1 + [H]	121.7
formyl	O=Cc1ccc(F)o1	O=Cc1c[c]c(F)o1 + [H]	122.1
methyl	Cc1ccc(F)o1	Cc1c[c]c(F)o1 + [H]	121.8
methylthio	CSc1ccc(F)o1	CSc1c[c]c(F)o1 + [H]	121.7
ethyl	CCc1ccc(F)o1	CCc1c[c]c(F)o1 + [H]	121.7
acetoxy	CC(=O)Oc1ccc(F)o1	CC(=O)Oc1c[c]c(F)o1 + [H]	121.9
H	Fc1ccco1	Fc1[c]cco1 + [H]	122.0
trifluoromethyl	Fc1ccc(C(F)(F)F)o1	Fc1[c]cc(C(F)(F)F)o1 + [H]	122.6
vinyl	C=Cc1ccc(F)o1	C=Cc1c[c]c(F)o1 + [H]	121.9
cyano	N#Cc1ccc(F)o1	N#Cc1c[c]c(F)o1 + [H]	122.7
methoxy	COc1ccc(F)o1	COc1c[c]c(F)o1 + [H]	121.6
mercapto	Fc1ccc(S)o1	Fc1[c]cc(S)o1 + [H]	121.8
hydroxymethyl	OCc1ccc(F)o1	OCc1c[c]c(F)o1 + [H]	121.9
isopropyl	CC(C)c1ccc(F)o1	CC(C)c1c[c]c(F)o1 + [H]	121.7
acetyl	CC(=O)c1ccc(F)o1	CC(=O)c1c[c]c(F)o1 + [H]	122.1
chloro	Fc1ccc(Cl)o1	Fc1[c]cc(Cl)o1 + [H]	122.0
carbamoyl	NC(=O)c1ccc(F)o1	NC(=O)c1c[c]c(F)o1 + [H]	122.2
methylsulfonyl	CS(=O)(=O)c1ccc(F)o1	CS(=O)(=O)c1c[c]c(F)o1 + [H]	122.3
amino	Nc1ccc(F)o1	Nc1c[c]c(F)o1 + [H]	121.6
fluoro	Fc1ccc(F)o1	Fc1[c]cc(F)o1 + [H]	122.1
ethynyl	C#Cc1ccc(F)o1	C#Cc1c[c]c(F)o1 + [H]	122.1
nitro	O=[N+]([O-])c1ccc(F)o1	O=[N+]([O-])c1c[c]c(F)o1 + [H]	122.6
dimethylamino	CN(C)c1ccc(F)o1	CN(C)c1c[c]c(F)o1 + [H]	121.4
bromo	Fc1ccc(Br)o1	Fc1[c]cc(Br)o1 + [H]	122.0
phenyl	Fc1ccc(-c2ccccc2)o1	Fc1[c]cc(-c2ccccc2)o1 + [H]	122.0

substituent	molecule	product	bond dissociation enthalpy (kcal/mol)
2-thienyl	O=NC(CCl)c1cccs1	O=NC([CH]Cl)c1cccs1 + [H]	96.9
2-furyl	O=NC(CCl)c1ccco1	O=NC([CH]Cl)c1ccco1 + [H]	97.1
H	O=NCCCl	O=NC[CH]Cl + [H]	95.2
methyl	CC(CCl)N=O	CC([CH]Cl)N=O + [H]	95.7
4-fluorophenyl	O=NC(CCl)c1ccc(F)cc1	O=NC([CH]Cl)c1ccc(F)cc1 + [H]	96.3
phenoxy	O=NC(CCl)Oc1ccccc1	O=NC([CH]Cl)Oc1ccccc1 + [H]	96.1
4-chlorophenyl	O=NC(CCl)c1ccc(Cl)cc1	O=NC([CH]Cl)c1ccc(Cl)cc1 + [H]	96.2